Computed proton affinities (isolated molecules, 298.15 K, machine-learned potential, ±2 kJ/mol):

COC1CN(CO)CCO1

ion formed	atom	proton affinity (kJ/mol)
COC1C[NH+](CO)CCO1	N	953
COC1CN(CO)CC[OH+]1	O	845

N#Cc1cccc(C=CCC=O)c1

ion formed	atom	proton affinity (kJ/mol)
[NH+]#Cc1cccc(C=CCC=O)c1	N	823
N#Cc1cccc(C=CCC=[OH+])c1	O	794

CCCC=CC(C)=O

ion formed	atom	proton affinity (kJ/mol)
CCCC=CC(C)=[OH+]	O	864

O=C(O)CC1=CCC1

ion formed	atom	proton affinity (kJ/mol)
OC(=[OH+])CC1=CCC1	O	823

COC(O)(C[N+](=O)[O-])OC(F)(F)F

ion formed	atom	proton affinity (kJ/mol)
C[OH+]C(O)(C[N+](=O)[O-])OC(F)(F)F	O	767

CCc1nccc(Cl)n1

ion formed	atom	proton affinity (kJ/mol)
CCc1nc(Cl)cc[nH+]1	N	904
CCc1nccc(Cl)[nH+]1	N	890

COCC(O)C(C)=O

ion formed	atom	proton affinity (kJ/mol)
COCC(O)C(C)=[OH+]	O	860
C[OH+]CC(O)C(C)=O	O	850
COCC([OH2+])C(C)=O	O	835

COOC(=O)C[Si](C)(C)C

ion formed	atom	proton affinity (kJ/mol)
COOC(=[OH+])C[Si](C)(C)C	O	869